A distorted molecule, calculated positions (Å) and forces (eV/Å, ±0.009). Atoms in the order of the SMILES, hydrogens last

## O=C(O)CC[C@@H](O)[C@H](O)S

Energy above the relaxed shape: 0.964 eV

atom	x (Å)	y (Å)	z (Å)	Fx (eV/Å)	Fy (eV/Å)	Fz (eV/Å)
O1	0.887	2.428	-0.087	-0.095	0.318	0.892
C2	0.648	2.159	1.080	-0.775	-2.041	-2.938
O3	1.213	2.694	2.099	0.541	0.746	2.279
C4	-0.277	1.065	1.502	-1.597	-1.474	1.064
C5	-0.953	0.259	0.331	0.486	0.807	1.317
C6	0.048	-0.573	-0.372	0.301	-2.259	-1.649
O7	0.588	-1.631	0.506	-2.906	2.645	1.010
C8	-0.575	-1.354	-1.598	0.883	2.018	0.136
O9	-1.479	-2.201	-1.117	-0.429	-3.754	3.313
S10	0.776	-2.287	-2.530	-0.162	0.872	0.131
H11	1.813	3.357	1.799	0.787	0.888	-0.382
H12	0.231	0.342	2.220	-0.374	1.024	-0.978
H13	-1.081	1.543	2.122	0.621	-0.355	-0.479
H14	-1.386	1.000	-0.344	-0.013	-0.293	-0.157
H15	-1.730	-0.426	0.689	0.012	0.463	0.222
H16	0.809	-0.001	-0.838	1.158	0.771	0.267
H17	1.283	-1.986	0.033	2.337	-1.295	-1.522
H18	-1.106	-0.654	-2.301	0.714	-0.619	0.550
H19	-1.055	-2.701	-0.247	-1.266	2.010	-3.168
H20	1.472	-1.169	-2.869	-0.224	-0.469	0.091

Bond to hydrogen, length, relaxed length, force on H away from its neighbour:
O3–H11 0.943 0.966 1.246
C4–H12 1.139 1.089 -1.434
C4–H13 1.122 1.092 -0.861
C5–H14 1.092 1.090 -0.097
C5–H15 1.096 1.089 -0.225
C6–H16 1.060 1.092 1.130
O7–H17 0.913 0.964 3.072
C8–H18 1.125 1.087 -1.066
O9–H19 1.089 0.965 -3.945
S10–H20 1.360 1.340 -0.523